Conformers (computed, gas phase, atoms numbered as in the SMILES, hydrogens last, from a machine-learned potential, ±0.004 eV):

**COc1coc([N+](=O)[O-])n1**

conformer: shape | relative energy (eV)
- 1: C1-O2-C3-C4 179°; O5-C6-N7-O8 -180° | 0.000
- 2: C1-O2-C3-C4 0°; O5-C6-N7-O8 180° | 0.039

**COc1cocn1**

- 1: C1-O2-C3-C4 -180° | 0.000
- 2: C1-O2-C3-C4 0° | 0.010

**COc1nc(-c2ccccc2)co1**

- 1: C1-O2-C3-N4 0°; N4-C5-C6-C7 0° | 0.000
- 2: C1-O2-C3-N4 -179°; N4-C5-C6-C7 0° | 0.143

**COc1nc(C#N)co1**

- 1: C1-O2-C3-N4 1° | 0.000
- 2: C1-O2-C3-N4 180° | 0.161

**COc1nc(C(C)=O)co1**

- 1: C1-O2-C3-N4 1°; N4-C5-C6-C7 0° | 0.000
- 2: C1-O2-C3-N4 0°; N4-C5-C6-C7 180° | 0.105
- 3: C1-O2-C3-N4 -179°; N4-C5-C6-C7 0° | 0.139
- 4: C1-O2-C3-N4 -180°; N4-C5-C6-C7 180° | 0.289

**COc1nc(C(C)C)co1**

- 1: C1-O2-C3-N4 0°; N4-C5-C6-C7 -177° | 0.000
- 2: C1-O2-C3-N4 0°; N4-C5-C6-C7 61° | 0.005
- 3: C1-O2-C3-N4 0°; N4-C5-C6-C7 -118° | 0.093
- 4: C1-O2-C3-N4 180°; N4-C5-C6-C7 62° | 0.145